A distorted molecule, calculated positions (Å) and forces (eV/Å, ±0.009). Atoms in the order of the SMILES, hydrogens last

## C#CCC(=C)/C=C\c1ccco1

Energy above the relaxed shape: 2.35 eV

C1: at (-1.12, -2.40, 3.60); force (3.57, 0.93, -5.23)
C2: at (-0.40, -2.23, 2.56); force (-2.81, -0.52, 4.83)
C3: at (0.49, -2.06, 1.39); force (-0.16, -0.10, 3.07)
C4: at (-0.20, -1.38, 0.30); force (-2.49, 1.14, -3.57)
C5: at (-1.53, -0.94, 0.20); force (7.93, -5.88, 8.83)
C6: at (0.69, -1.26, -0.89); force (-1.47, 1.47, 1.23)
C7: at (0.98, -0.14, -1.53); force (1.14, -0.40, -2.07)
C8: at (0.56, 1.23, -1.39); force (3.05, -2.70, -3.41)
C9: at (-0.14, 1.92, -0.57); force (-2.54, 2.39, 3.69)
C10: at (-0.06, 3.34, -0.92); force (-1.51, -1.99, 2.26)
C11: at (0.64, 3.29, -2.00); force (3.99, 1.10, -5.44)
O12: at (1.15, 1.99, -2.43); force (-2.53, 2.73, 2.93)
H13: at (-1.74, -2.43, 4.44); force (-0.38, -0.13, 0.51)
H14: at (1.38, -1.45, 1.68); force (-0.61, -0.45, -0.13)
H15: at (0.85, -3.07, 1.23); force (0.14, 0.02, -0.93)
H16: at (-1.90, -0.53, -0.52); force (-3.85, 4.56, -8.33)
H17: at (-2.07, -1.11, 1.08); force (-1.16, -0.03, 0.98)
H18: at (1.10, -2.11, -1.30); force (0.83, -1.80, -0.34)
H19: at (1.66, -0.30, -2.42); force (-0.87, 0.49, 1.09)
H20: at (-0.64, 1.52, 0.30); force (0.03, 0.02, -0.14)
H21: at (-0.49, 4.19, -0.41); force (0.03, -0.05, -0.17)
H22: at (1.01, 4.12, -2.63); force (-0.32, -0.80, 0.36)